**Deprotonation enthalpies of O=CC1CC(Cl)C(=O)O1 (computed, isolated molecules, 298.15 K, machine-learned potential, ±2 kJ/mol)**

ion formed: atom; deprotonation enthalpy (kJ/mol)
O=C[C-]1CC(Cl)C(=O)O1: C; 1454.1
O=CC1C[C-](Cl)C(=O)O1: C; 1461.4